**Reaction enthalpies from bond strengths (calculated, gas phase, 298.15 K, bond dissociation enthalpies in kJ/mol, ±2 kJ/mol)**

COOCc1ccc(C(F)(F)F)cc1 + O → OC(F)(F)F + COOCc1ccccc1
Broken: C-C in COOCc1ccc(C(F)(F)F)cc1 462, O-H in O 496
Formed: C-O in OC(F)(F)F 480, C-H in COOCc1ccccc1 472
ΔH = 958 - 952 = 6 kJ/mol

COOCc1ccc(F)cc1 + OO → OOCc1ccc(F)cc1 + COO
Broken: O-O in COOCc1ccc(F)cc1 164, O-O in OO 210
Formed: O-O in OOCc1ccc(F)cc1 188, O-O in COO 184
ΔH = 374 - 372 = 2 kJ/mol